## Computed electron affinities of radicals (isolated molecules, 298.15 K, ±2 kJ/mol)

| radical | anion | electron affinity (kJ/mol) |
| --- | --- | --- |
| CCc1ccc([NH])s1 | CCc1ccc([NH-])s1 | 133.5 |
| [CH2]C(=O)NCCC(CO)CCN | [CH2-]C(=O)NCCC(CO)CCN | 196.4 |
| NCC(C[S])C(F)(F)F | NCC(C[S-])C(F)(F)F | 245.0 |
| CC(=O)[N]CCC(CO)CCN | CC(=O)[N-]CCC(CO)CCN | 302.5 |
| CC(=O)O[CH]C(=O)C(=O)O | CC(=O)O[CH-]C(=O)C(=O)O | 305.9 |
| O=C(OCC(F)F)c1nncc2c1[N]N=N2 | O=C(OCC(F)F)c1nncc2nn[n-]c12 | 463.2 |